## Geometry (calculated, gas phase, Å, at the energy minimum)

24
C7H11BO5
H 1.704 -1.551 0.323
C -0.373 -0.107 0.603
C 0.136 -0.882 -0.619
H -0.580 -2.152 -2.150
H -1.982 1.175 -3.194
O -3.272 -0.579 -2.294
H -0.992 1.452 -0.377
C -1.013 -1.492 -1.393
C 2.360 2.020 1.498
C 1.369 0.306 2.516
H -3.628 -1.342 -1.840
H 0.685 -0.191 -1.267
H 2.926 2.857 1.134
C 0.750 0.545 1.333
H 1.098 -0.454 3.227
O 0.987 -1.935 -0.190
B -1.923 -0.437 -2.128
H -0.843 -0.822 1.278
O -1.334 0.643 -2.727
H 3.122 1.395 3.431
O 1.352 1.588 0.691
C 2.423 1.272 2.624
O -1.380 0.823 0.240
H -1.592 -2.132 -0.721
SMILES: OB(O)C[C@H](O)[C@H](O)c1ccco1